Computed tautomers (isolated molecules, 298.15 K, ±0.4 kcal/mol)

tautomer A                   tautomer B                   ΔH (A to B) (kcal/mol)  ΔG (A to B) (kcal/mol)
O=c1cnc(O)c[nH]1             Oc1cnc(O)cn1                 -5.3                    -4.7
O=C1CNC(=O)C=N1              Oc1cnc(O)cn1                 -10.2                   -8.8
O=C1CN=C(O)C=N1              Oc1cnc(O)cn1                 -17.8                   -16.7
Cc1cccc(C=CC=[N+]([O-])O)c1  Cc1cccc(C=CC[N+](=O)[O-])c1  -5.2                    -5.3